Calculated positions (Å) and forces (eV/Å, ±0.009), a distorted molecule. Atoms in the order of the SMILES, hydrogens last

CN(C)C(=O)C[SiH3]

Energy above the relaxed shape: 0.598 eV

18
positions, forces
C 0.087 2.015 -1.390 9.246 1.555 3.620
N 0.506 0.876 -0.517 -1.347 0.055 -0.660
C 1.847 0.831 0.021 -0.105 0.401 -0.297
C -0.482 -0.004 -0.209 0.273 -0.142 0.177
O -1.620 0.118 -0.652 -0.080 0.007 -0.032
C -0.162 -1.169 0.701 -0.026 -0.020 0.057
Si -1.737 -2.160 0.978 0.022 0.000 0.021
H 0.891 2.088 -2.173 -1.180 -0.109 0.252
H 0.302 2.949 -0.742 -0.838 -1.105 -1.069
H -0.816 1.948 -1.695 -5.900 -0.604 -2.029
H 2.011 1.654 0.721 0.014 0.000 0.016
H 2.570 0.928 -0.790 0.013 -0.005 0.009
H 2.029 -0.105 0.533 -0.071 -0.013 -0.023
H 0.241 -0.823 1.656 -0.021 -0.015 -0.020
H 0.603 -1.808 0.256 0.015 0.000 -0.008
H -2.774 -1.347 1.632 -0.001 0.005 0.001
H -1.380 -3.270 1.892 -0.012 -0.004 -0.003
H -2.230 -2.744 -0.278 -0.005 -0.006 -0.013

Bond to hydrogen, length, relaxed length, force on H away from its neighbour:
C1–H8 1.125 1.089 -1.026
C1–H9 1.157 1.093 -1.647
C1–H10 0.955 1.085 6.266
C3–H11 1.093 1.093 0.012
C3–H12 1.091 1.091 0.001
C3–H13 1.082 1.082 -0.012
C6–H14 1.093 1.093 -0.030
C6–H15 1.092 1.092 0.014
Si7–H16 1.471 1.471 0.004
Si7–H17 1.482 1.482 -0.002
Si7–H18 1.470 1.470 0.015